**Effects of one substituent (computed, gas phase, 298.15 K, ±2 kJ/mol)**

Bond dissociation enthalpy

substituent: molecule; product; bond dissociation enthalpy (kJ/mol)
cyclopropyl: O=C(O)CCc1cccc(C2CC2)c1; O=C(O)CCc1[c]c(C2CC2)ccc1 + [H]; 468.6
methylthio: CSc1cccc(CCC(=O)O)c1; CSc1[c]c(CCC(=O)O)ccc1 + [H]; 470.9
mercapto: O=C(O)CCc1cccc(S)c1; O=C(O)CCc1[c]c(S)ccc1 + [H]; 472.0
methoxycarbonyl: COC(=O)c1cccc(CCC(=O)O)c1; COC(=O)c1[c]c(CCC(=O)O)ccc1 + [H]; 474.6
ethynyl: C#Cc1cccc(CCC(=O)O)c1; C#Cc1[c]c(CCC(=O)O)ccc1 + [H]; 475.2

Deprotonation enthalpy

substituent: molecule; product; deprotonation enthalpy (kJ/mol)
nitro: CC(C)C(N)C(=O)NC[N+](=O)[O-]; CC(C)C(N)C(=O)[N-]C[N+](=O)[O-]; 1432.2
acetamido: CC(=O)NCNC(=O)C(N)C(C)C; CC(=O)NC[N-]C(=O)C(N)C(C)C; 1455.5
fluoro: CC(C)C(N)C(=O)NCF; CC(C)C(N)C(=O)[N-]CF; 1463.4
methylthio: CSCNC(=O)C(N)C(C)C; CSC[N-]C(=O)C(N)C(C)C; 1469.5
ethyl: CCCNC(=O)C(N)C(C)C; CCC[N-]C(=O)C(N)C(C)C; 1490.8

Proton affinity

substituent: molecule; product; proton affinity (kJ/mol)
mercapto: CSCNC(=O)NCS; CSCNC(=[OH+])NCS; 911.2
vinyl: C=CCNC(=O)NCSC; C=CCNC(=[OH+])NCSC; 935.1
tert-butyl: CSCNC(=O)NCC(C)(C)C; CSCNC(=[OH+])NCC(C)(C)C; 935.1
phenyl: CSCNC(=O)NCc1ccccc1; CSCNC(=[OH+])NCc1ccccc1; 935.6
amino: CSCNC(=O)NCN; CSCNC(=[OH+])NCN; 945.0